A molecule relaxed and distorted, calculated positions (Å). Atoms in the order of the SMILES, hydrogens last

# C(=C/Oc1ccccc1)/OCCc1ccccc1

Relaxed:
atom x y z
C1 -2.283 0.758 -2.569
C2 -1.204 0.027 -2.863
O3 0.040 0.217 -2.306
C4 0.710 -0.895 -1.870
C5 0.084 -2.109 -1.612
C6 0.841 -3.170 -1.116
C7 2.200 -3.021 -0.877
C8 2.812 -1.796 -1.141
C9 2.073 -0.734 -1.637
O10 -2.478 1.743 -1.667
C11 -1.563 1.875 -0.574
C12 -1.692 0.722 0.411
C13 -0.760 0.917 1.576
C14 0.460 0.245 1.639
C15 1.338 0.466 2.695
C16 1.006 1.364 3.703
C17 -0.210 2.037 3.653
C18 -1.085 1.813 2.596
H19 -3.170 0.584 -3.160
H20 -1.270 -0.721 -3.642
H21 -0.978 -2.221 -1.775
H22 0.354 -4.113 -0.910
H23 2.779 -3.847 -0.490
H24 3.869 -1.669 -0.958
H25 2.529 0.224 -1.844
H26 -0.541 1.964 -0.937
H27 -1.849 2.809 -0.095
H28 -2.727 0.673 0.752
H29 -1.463 -0.217 -0.093
H30 0.724 -0.459 0.859
H31 2.279 -0.065 2.729
H32 1.688 1.535 4.525
H33 -0.478 2.731 4.437
H34 -2.034 2.335 2.563

2.237 eV higher:
atom x y z
C1 -2.299 0.742 -2.583
C2 -1.222 0.077 -2.793
O3 -0.019 0.264 -2.223
C4 0.642 -0.904 -1.898
C5 0.145 -2.056 -1.633
C6 0.862 -3.088 -1.170
C7 2.224 -3.009 -0.860
C8 2.793 -1.778 -1.138
C9 2.053 -0.734 -1.598
O10 -2.517 1.741 -1.624
C11 -1.538 1.875 -0.582
C12 -1.714 0.765 0.455
C13 -0.778 0.952 1.527
C14 0.461 0.232 1.647
C15 1.326 0.463 2.785
C16 0.998 1.336 3.747
C17 -0.257 1.983 3.687
C18 -1.068 1.768 2.634
H19 -3.218 0.600 -3.114
H20 -1.227 -0.705 -3.579
H21 -0.977 -2.230 -1.756
H22 0.371 -4.090 -0.896
H23 2.863 -3.897 -0.520
H24 3.877 -1.673 -0.911
H25 2.518 0.234 -1.888
H26 -0.577 1.975 -0.935
H27 -1.911 2.706 -0.059
H28 -2.699 0.713 0.727
H29 -1.391 -0.162 -0.061
H30 0.659 -0.448 0.913
H31 2.263 -0.093 2.715
H32 1.650 1.527 4.482
H33 -0.472 2.716 4.432
H34 -2.132 2.282 2.478